# Bond dissociation enthalpy by substituent (computed, gas phase, 298.15 K, machine-learned potential, ±0.02 eV)

| substituent | molecule | product | bond dissociation enthalpy (eV) |
| --- | --- | --- | --- |
| oxiranyl | NCC=C=CC1CO1 | [CH2]N + [CH]=C=CC1CO1 | 3.113 |
| 4-methylphenyl | Cc1ccc(C=C=CCN)cc1 | [CH]=C=Cc1ccc(C)cc1 + [CH2]N | 2.890 |
| methylthio | CSC=C=CCN | [CH]=C=CSC + [CH2]N | 2.975 |
| formyl | NCC=C=CC=O | [CH2]N + [CH]=C=CC=O | 3.085 |
| amino | NC=C=CCN | [CH]=C=CN + [CH2]N | 2.956 |
| phenoxy | NCC=C=COc1ccccc1 | [CH2]N + [CH]=C=COc1ccccc1 | 3.072 |
| H | C=C=CCN | [CH]=C=C + [CH2]N | 3.154 |